## Bond dissociation enthalpy by substituent, computed (gas phase, 298.15 K, machine-learned potential, ±0.6 kcal/mol)

substituent: molecule, product, bond dissociation enthalpy (kcal/mol)
- nitro: O=C(OC[N+](=O)[O-])c1cccc(Br)c1, O=[C]c1cccc(Br)c1 + [O]C[N+](=O)[O-], 99.2
- methylsulfonyl: CS(=O)(=O)COC(=O)c1cccc(Br)c1, CS(=O)(=O)C[O] + O=[C]c1cccc(Br)c1, 100.4
- tert-butyl: CC(C)(C)COC(=O)c1cccc(Br)c1, CC(C)(C)C[O] + O=[C]c1cccc(Br)c1, 100.6
- cyclopropyl: O=C(OCC1CC1)c1cccc(Br)c1, O=[C]c1cccc(Br)c1 + [O]CC1CC1, 100.7
- aminomethyl: NCCOC(=O)c1cccc(Br)c1, NCC[O] + O=[C]c1cccc(Br)c1, 100.8
- vinyl: C=CCOC(=O)c1cccc(Br)c1, C=CC[O] + O=[C]c1cccc(Br)c1, 100.9
- isopropyl: CC(C)COC(=O)c1cccc(Br)c1, CC(C)C[O] + O=[C]c1cccc(Br)c1, 100.9
- ethyl: CCCOC(=O)c1cccc(Br)c1, CCC[O] + O=[C]c1cccc(Br)c1, 101.1

- trifluoromethyl: CC(=O)ON1CCOC(C(F)(F)F)C1, CC(=O)ON1[CH]C(C(F)(F)F)OCC1 + [H], 95.9
- amino: CC(=O)ON1CCOC(N)C1, CC(=O)ON1[CH]C(N)OCC1 + [H], 96.1
- hydroxymethyl: CC(=O)ON1CCOC(CO)C1, CC(=O)ON1[CH]C(CO)OCC1 + [H], 96.2
- acetyl: CC(=O)ON1CCOC(C(C)=O)C1, CC(=O)ON1[CH]C(C(C)=O)OCC1 + [H], 96.3
- aminomethyl: CC(=O)ON1CCOC(CN)C1, CC(=O)ON1[CH]C(CN)OCC1 + [H], 96.4
- carboxy: CC(=O)ON1CCOC(C(=O)O)C1, CC(=O)ON1[CH]C(C(=O)O)OCC1 + [H], 96.6
- benzyl: CC(=O)ON1CCOC(Cc2ccccc2)C1, CC(=O)ON1[CH]C(Cc2ccccc2)OCC1 + [H], 97.2
- methoxy: COC1CN(OC(C)=O)CCO1, COC1[CH]N(OC(C)=O)CCO1 + [H], 97.6